Enthalpies of isomers (calculated, isolated molecules, 298.15 K):

C15H15NO2 (±3 kJ/mol)

isomer: ΔH relative to the lowest isomer listed (kJ/mol)
O=[N+]([O-])c1cccc(CCCc2ccccc2)c1: 291
O=[N+]([O-])CCc1cccc(Cc2ccccc2)c1: 287
COCNC(=O)c1cccc(-c2ccccc2)c1: 45
NCc1cccc(C(=O)OCc2ccccc2)c1: 36
NCCOC(=O)c1cccc(-c2ccccc2)c1: 20
NCOC(=O)c1cccc(Cc2ccccc2)c1: 10
Nc1cccc(C(=O)OCCc2ccccc2)c1: 6
O=C(NCCc1ccccc1)c1cccc(O)c1: 0

C7H9NOS (±1.9 kJ/mol)

C=CCCC(=O)SCC#N: 13
C=CCC(=O)SCCC#N: 0

C12H15F2O4P (±1.2 kJ/mol)

CO[C@](O)(F)CC[P@](CC(=O)O)c1cccc(F)c1: 11
CO[C@](O)(F)CC[P@@](CC(=O)O)c1cccc(F)c1: 0

C6H10O3 (±1.7 kJ/mol)

COC(=O)[C@H]1CCCO1: 92
O=C(O)[C@H]1CC[C@@H]1CO: 87
O=C(O)C[C@H]1CC[C@@H]1O: 69
CC(=O)O[C@H]1CCCO1: 47
O=C(O)C[C@H]1CCCO1: 37
O=C(O)[C@H]1CC[C@@H](O)C1: 0

C10H16BN3O8 (±1.3 kJ/mol)

CO[C@H]1OC[C@@](O)(C(N)=O)[C@](C#N)(/C=N\OB(O)O)[C@H]1OC: 25
CO[C@H]1OC[C@@](O)(C(N)=O)[C@](C#N)(/C=N/OB(O)O)[C@@H]1OC: 20
CO[C@H]1OC[C@](O)(C(N)=O)[C@@](C#N)(/C=N/OB(O)O)[C@H]1OC: 20
CO[C@H]1OC[C@](O)(C(N)=O)[C@@](C#N)(/C=N/OB(O)O)[C@@H]1OC: 0

C10H11NO (±0.9 kJ/mol)

N[C@H](C=O)/C=C\c1ccccc1: 7
N[C@H](C=O)/C=C/c1ccccc1: 0

C7H11NO4 (±2 kJ/mol)

CC(C)C(=O)/C=C/[C@H](O)[N+](=O)[O-]: 326
COC(=O)/C=C/[C@H](O)NC(C)=O: 0

C3H4BrClO (±0.7 kJ/mol)

Cl/C=C/OCBr: 2
Cl/C=C\OCBr: 0